Enthalpies of isomers (computed, isolated molecules, 298.15 K, machine-learned potential, ±0.3 kcal/mol)

**C16H24N2O**

| isomer | enthalpy above the lowest of these (kcal/mol) |
| --- | --- |
| CCO[C@H]1C[C@@H](NN)c2ccc3c(c21)CCCCC3 | 0.0 |
| CCO[C@H]1C[C@H](NN)c2ccc3c(c21)CCCCC3 | 1.9 |

**C12H17N3O4S2**

| isomer | enthalpy above the lowest of these (kcal/mol) |
| --- | --- |
| COC(=O)/C(=N\O)Oc1nsc([C@H](C)[C@H]2CCCSC2)n1 | 6.0 |
| COC(=O)/C(=N\O)Oc1nsc([C@H](C)[C@@H]2CCCSC2)n1 | 3.3 |
| COC(=O)/C(=N/O)Oc1nsc([C@H](C)[C@H]2CCCSC2)n1 | 0.0 |
| COC(=O)/C(=N/O)Oc1nsc([C@H](C)[C@@H]2CCCSC2)n1 | 0.6 |

**C6H11F**

| isomer | enthalpy above the lowest of these (kcal/mol) |
| --- | --- |
| CC(C)C/C=C\F | 19.8 |
| CC(C)/C=C/CF | 20.6 |
| CC1(F)CCCC1 | 0.0 |
| C=CC[C@H](F)CC | 18.5 |
| CC(C)(C)/C=C/F | 18.8 |
| C=CCC(C)(C)F | 13.4 |